A relaxed molecule, computed positions (Å). Atoms in no particular order

atom x y z
H1 -0.011 -2.018 -2.743
H2 -1.962 3.272 -0.752
C3 -0.847 1.383 -0.502
C4 0.278 -0.076 3.648
H5 0.641 -0.441 4.601
C6 0.748 -0.985 2.555
O7 1.370 -2.000 2.696
H8 -0.810 -0.045 3.650
H9 1.516 -1.146 -2.821
H10 1.261 -2.136 0.439
C11 0.720 -1.227 0.231
H12 0.639 0.934 3.466
C13 -1.490 2.422 -1.219
C14 0.409 -0.820 -1.007
C15 0.847 -1.689 -2.154
S16 -0.635 0.791 -2.978
H17 1.368 -2.571 -1.790
C18 -1.453 2.232 -2.572
H19 -1.860 2.860 -3.345
H20 -0.771 1.351 0.570
C21 -0.321 0.405 -1.319
O22 0.362 -0.494 1.343

Bonds of each atom but hydrogen, with their lengths:
C3: C13 1.417, H20 1.075, C21 1.379
C4: H5 1.083, C6 1.497, H8 1.088, H12 1.088
C6: C4 1.497, O7 1.199, O22 1.363
O7: C6 1.199
C11: H10 1.078, C14 1.340, O22 1.379
C13: H2 1.079, C3 1.417, C18 1.367
C14: C11 1.340, C15 1.504, C21 1.460
C15: H1 1.091, H9 1.090, C14 1.504, H17 1.087
S16: C18 1.706, C21 1.732
C18: C13 1.367, S16 1.706, H19 1.076
C21: C3 1.379, C14 1.460, S16 1.732
O22: C6 1.363, C11 1.379

Double bonds: C6=O7, C11=C14
Aromatic bonds: C3:C13, C3:C21, C13:C18, S16:C18, S16:C21

C11=C14 Z: O22 and C21 on the same side

SMILES: CC(=O)O/C=C(/C)c1cccs1

Atoms in the order of the SMILES: C4, C6, O7, O22, C11, C14, C15, C21, C3, C13, C18, S16